Electron affinities of radicals (computed, isolated molecules, 298.15 K, ±0.02 eV)

radical: anion; electron affinity (eV)
CC(C)C1CCCC1[NH]: CC(C)C1CCCC1[NH-]; 0.958
C[C](CN(C)C)C(N)=O: C[C-](CN(C)C)C(N)=O; 1.369
[S]CC=CCC1CC1: [S-]CC=CCC1CC1; 2.149
CP(C)CC(F)[CH]C=O: CP(C)CC(F)[CH-]C=O; 2.392
CC(CN(C)C)C([NH])=O: CC(CN(C)C)C([NH-])=O; 2.848